# Computed proton affinities of N#Cc1cnc(F)nn1 (isolated molecules, 298.15 K, machine-learned potential, ±0.5 kcal/mol)

| ion formed | atom | proton affinity (kcal/mol) |
| --- | --- | --- |
| N#Cc1cnc(F)[nH+]n1 | N | 187.0 |
| N#Cc1cnc(F)n[nH+]1 | N | 184.8 |
| N#Cc1c[nH+]c(F)nn1 | N | 175.4 |
| [NH+]#Cc1cnc(F)nn1 | N | 175.4 |